## Computed enthalpies of isomers (gas phase, 298.15 K, from a machine-learned potential, ±0.013 eV)

### C5H4ClN3O2

| isomer | relative enthalpy (eV) |
| --- | --- |
| O=[N+]([O-])Nc1ncccc1Cl | 3.027 |
| O=[N+]([O-])c1ccnc(CCl)n1 | 2.679 |
| COC(=O)c1ncnc(Cl)n1 | 0.000 |

### C12H13FO3

| isomer | relative enthalpy (eV) |
| --- | --- |
| CC(=O)O[C@@H](Cc1ccc(F)cc1)[C@@H]1CO1 | 0.002 |
| CC(=O)O[C@@H](Cc1ccc(F)cc1)[C@H]1CO1 | 0.000 |

### C13H18N4S2

| isomer | relative enthalpy (eV) |
| --- | --- |
| C/C(=N/c1ccnc(C)c1)[C@@H]1NCS[C@H]2SCN[C@@H]21 | 0.317 |
| C/C(=N/c1ccnc(C)c1)[C@@H]1NCS[C@H]2SCN[C@H]21 | 0.163 |
| C/C(=N/c1ccnc(C)c1)[C@@H]1NCS[C@@H]2SCN[C@@H]21 | 0.043 |
| C/C(=N\c1ccnc(C)c1)[C@@H]1NCS[C@@H]2SCN[C@H]21 | 0.000 |